Calculated effects of one substituent (isolated molecules, 298.15 K, ±1.9 kJ/mol)

Bond dissociation enthalpy

substituent	molecule	product	bond dissociation enthalpy (kJ/mol)
dimethylamino	C=CCC(=O)CN(C)C	[CH2]C=C + CN(C)C[C]=O	282
tert-butyl	C=CCC(=O)CC(C)(C)C	[CH2]C=C + CC(C)(C)C[C]=O	283
H	C=CCC(C)=O	[CH2]C=C + C[C]=O	286
bromo	C=CCC(=O)CBr	[CH2]C=C + O=[C]CBr	286
amino	C=CCC(=O)CN	[CH2]C=C + NC[C]=O	286
vinyl	C=CCC(=O)CC=C	[CH2]C=C + C=CC[C]=O	286
cyclopropyl	C=CCC(=O)CC1CC1	[CH2]C=C + O=[C]CC1CC1	287
methyl	C=CCC(=O)CC	[CH2]C=C + CC[C]=O	287
ethyl	C=CCC(=O)CCC	[CH2]C=C + CCC[C]=O	287
isopropyl	C=CCC(=O)CC(C)C	[CH2]C=C + CC(C)C[C]=O	287
chloro	C=CCC(=O)CCl	[CH2]C=C + O=[C]CCl	288
methoxy	C=CCC(=O)COC	[CH2]C=C + COC[C]=O	288
diazomethyl	C=CCC(=O)CC=[N+]=[N-]	[CH2]C=C + [N-]=[N+]=CC[C]=O	289
formyl	C=CCC(=O)CC=O	[CH2]C=C + O=[C]CC=O	289
aminomethyl	C=CCC(=O)CCN	[CH2]C=C + NCC[C]=O	289
mercapto	C=CCC(=O)CS	[CH2]C=C + O=[C]CS	290
benzyl	C=CCC(=O)CCc1ccccc1	[CH2]C=C + O=[C]CCc1ccccc1	290
trifluoromethyl	C=CCC(=O)CC(F)(F)F	[CH2]C=C + O=[C]CC(F)(F)F	290
phenyl	C=CCC(=O)Cc1ccccc1	[CH2]C=C + O=[C]Cc1ccccc1	290
acetoxy	C=CCC(=O)COC(C)=O	[CH2]C=C + CC(=O)OC[C]=O	291
methylthio	C=CCC(=O)CSC	[CH2]C=C + CSC[C]=O	291
acetyl	C=CCC(=O)CC(C)=O	[CH2]C=C + CC(=O)C[C]=O	292
hydroperoxy	C=CCC(=O)COO	[CH2]C=C + O=[C]COO	292
2-thienyl	C=CCC(=O)Cc1cccs1	[CH2]C=C + O=[C]Cc1cccs1	292
hydroxymethyl	C=CCC(=O)CCO	[CH2]C=C + O=[C]CCO	292
methoxycarbonyl	C=CCC(=O)CC(=O)OC	[CH2]C=C + COC(=O)C[C]=O	293
ethynyl	C#CCC(=O)CC=C	C#CC[C]=O + [CH2]C=C	293
carboxy	C=CCC(=O)CC(=O)O	[CH2]C=C + O=[C]CC(=O)O	293
carbamoyl	C=CCC(=O)CC(N)=O	[CH2]C=C + NC(=O)C[C]=O	294
fluoro	C=CCC(=O)CF	[CH2]C=C + O=[C]CF	294
nitro	C=CCC(=O)C[N+](=O)[O-]	[CH2]C=C + O=[C]C[N+](=O)[O-]	296
dimethoxyphosphoryl	C=CCC(=O)CP(=O)(OC)OC	[CH2]C=C + COP(=O)(C[C]=O)OC	297
acetamido	C=CCC(=O)CNC(C)=O	[CH2]C=C + CC(=O)NC[C]=O	299
hydroxy	C=CCC(=O)CO	[CH2]C=C + O=[C]CO	299
cyano	C=CCC(=O)CC#N	[CH2]C=C + N#CC[C]=O	300
methylsulfonyl	C=CCC(=O)CS(C)(=O)=O	[CH2]C=C + CS(=O)(=O)C[C]=O	303

substituent	molecule	product	bond dissociation enthalpy (kJ/mol)
aminomethyl	CS(=O)(=O)CCCCN	CS(=O)(=O)C[CH]CCN + [H]	396
benzyl	CS(=O)(=O)CCCCc1ccccc1	CS(=O)(=O)C[CH]CCc1ccccc1 + [H]	399
hydroxymethyl	CS(=O)(=O)CCCCO	CS(=O)(=O)C[CH]CCO + [H]	401
2-hydroxyethyl	CS(=O)(=O)CCCCCO	CS(=O)(=O)C[CH]CCCO + [H]	401
2-oxopropyl	CC(=O)CCCCS(C)(=O)=O	CC(=O)CC[CH]CS(C)(=O)=O + [H]	401
bromo	CS(=O)(=O)CCCBr	CS(=O)(=O)C[CH]CBr + [H]	401
isopropyl	CC(C)CCCS(C)(=O)=O	CC(C)C[CH]CS(C)(=O)=O + [H]	406
acetyl	CC(=O)CCCS(C)(=O)=O	CC(=O)C[CH]CS(C)(=O)=O + [H]	406
H	CCCS(C)(=O)=O	C[CH]CS(C)(=O)=O + [H]	406
tert-butyl	CC(C)(C)CCCS(C)(=O)=O	CC(C)(C)C[CH]CS(C)(=O)=O + [H]	407
methoxycarbonyl	COC(=O)CCCS(C)(=O)=O	COC(=O)C[CH]CS(C)(=O)=O + [H]	407
carboxy	CS(=O)(=O)CCCC(=O)O	CS(=O)(=O)C[CH]CC(=O)O + [H]	407
carbamoyl	CS(=O)(=O)CCCC(N)=O	CS(=O)(=O)C[CH]CC(N)=O + [H]	407
nitro	CS(=O)(=O)CCC[N+](=O)[O-]	CS(=O)(=O)C[CH]C[N+](=O)[O-] + [H]	407
methyl	CCCCS(C)(=O)=O	CC[CH]CS(C)(=O)=O + [H]	408
cyclopropyl	CS(=O)(=O)CCCC1CC1	CS(=O)(=O)C[CH]CC1CC1 + [H]	408
phenyl	CS(=O)(=O)CCCc1ccccc1	CS(=O)(=O)C[CH]Cc1ccccc1 + [H]	408
trifluoromethyl	CS(=O)(=O)CCCC(F)(F)F	CS(=O)(=O)C[CH]CC(F)(F)F + [H]	408
methylthio	CSCCCS(C)(=O)=O	CSC[CH]CS(C)(=O)=O + [H]	408
hydroxy	CS(=O)(=O)CCCO	CS(=O)(=O)C[CH]CO + [H]	408
amino	CS(=O)(=O)CCCN	CS(=O)(=O)C[CH]CN + [H]	409
methylsulfonyl	CS(=O)(=O)CCCS(C)(=O)=O	CS(=O)(=O)C[CH]CS(C)(=O)=O + [H]	409
chloro	CS(=O)(=O)CCCCl	CS(=O)(=O)C[CH]CCl + [H]	409
ethyl	CCCCCS(C)(=O)=O	CCC[CH]CS(C)(=O)=O + [H]	409
acetoxy	CC(=O)OCCCS(C)(=O)=O	CC(=O)OC[CH]CS(C)(=O)=O + [H]	409
dimethylamino	CN(C)CCCS(C)(=O)=O	CN(C)C[CH]CS(C)(=O)=O + [H]	409
mercapto	CS(=O)(=O)CCCS	CS(=O)(=O)C[CH]CS + [H]	410
vinyl	C=CCCCS(C)(=O)=O	C=CC[CH]CS(C)(=O)=O + [H]	410
acetamido	CC(=O)NCCCS(C)(=O)=O	CC(=O)NC[CH]CS(C)(=O)=O + [H]	410
allyl	C=CCCCCS(C)(=O)=O	C=CCC[CH]CS(C)(=O)=O + [H]	411
ethynyl	C#CCCCS(C)(=O)=O	C#CC[CH]CS(C)(=O)=O + [H]	412
propargyl	C#CCCCCS(C)(=O)=O	C#CCC[CH]CS(C)(=O)=O + [H]	412
formyl	CS(=O)(=O)CCCC=O	CS(=O)(=O)C[CH]CC=O + [H]	413
fluoro	CS(=O)(=O)CCCF	CS(=O)(=O)C[CH]CF + [H]	414
methoxy	COCCCS(C)(=O)=O	COC[CH]CS(C)(=O)=O + [H]	414
cyano	CS(=O)(=O)CCCC#N	CS(=O)(=O)C[CH]CC#N + [H]	415

Proton affinity

substituent	molecule	product	proton affinity (kJ/mol)
chloro	NCCNC(=O)CCl	NCCNC(=[OH+])CCl	897
methylsulfonyloxy	CS(=O)(=O)OCC(=O)NCCN	CS(=O)(=O)OCC(=[OH+])NCCN	917
ethynyl	C#CCC(=O)NCCN	C#CCC(=[OH+])NCCN	917
carboxy	NCCNC(=O)CC(=O)O	NCCNC(=[OH+])CC(=O)O	928
methylthio	CSCC(=O)NCCN	CSCC(=[OH+])NCCN	933
acetoxy	CC(=O)OCC(=O)NCCN	CC(=O)OCC(=[OH+])NCCN	935
benzyl	NCCNC(=O)CCc1ccccc1	NCCNC(=[OH+])CCc1ccccc1	937
vinyl	C=CCC(=O)NCCN	C=CCC(=[OH+])NCCN	937
azidocarbonyl	[N-]=[N+]=NC(=O)CC(=O)NCCN	[N-]=[N+]=NC(=O)CC(=[OH+])NCCN	939
oxiranyl	NCCNC(=O)CC1CO1	NCCNC(=[OH+])CC1CO1	942
phenyl	NCCNC(=O)Cc1ccccc1	NCCNC(=[OH+])Cc1ccccc1	943
hydroxymethyl	NCCNC(=O)CCO	NCCNC(=[OH+])CCO	949
methoxycarbonyl	COC(=O)CC(=O)NCCN	COC(=O)CC(=[OH+])NCCN	950
carbamoyl	NCCNC(=O)CC(N)=O	NCCNC(=[OH+])CC(N)=O	950
dimethylamino	CN(C)CC(=O)NCCN	CN(C)CC(=[OH+])NCCN	959
acetamido	CC(=O)NCC(=O)NCCN	CC(=O)NCC(=[OH+])NCCN	963
aminomethyl	NCCNC(=O)CCN	NCCNC(=[OH+])CCN	989